# Geometry, computed (gas phase, Å, at the energy minimum)

31
C13H12ClFN2OS
C 0.030 -2.880 2.316
H -0.599 -3.665 2.710
C 0.188 -2.732 0.944
H 0.548 1.975 -3.246
C -1.239 0.133 -0.179
C -1.496 0.502 1.117
C 0.894 -0.049 -1.460
H -2.996 -0.126 2.623
C 1.180 -1.444 -0.996
N -3.179 -1.070 0.791
H 0.591 -2.079 4.238
C -0.189 0.646 -1.077
C -0.066 3.941 -2.595
H 1.617 0.379 -2.135
C 0.989 -1.692 0.489
H -0.309 -3.387 0.247
H -0.160 4.502 -1.668
H 0.618 4.473 -3.255
H 1.439 2.586 -1.840
F 0.403 -2.341 -1.697
C -2.601 -0.219 1.622
O -0.471 1.912 -1.456
Cl 2.877 -1.839 -1.405
C 0.687 -2.002 3.165
S -2.392 -1.033 -0.646
C 0.460 2.556 -2.324
C 1.482 -1.009 2.603
H -1.042 3.893 -3.073
H 2.019 -0.312 3.232
N 1.633 -0.844 1.290
H -0.916 1.226 1.667

Structure: CCO/C(=C/[C@@](F)(Cl)c1ccccn1)c1ccns1

41
C12H21BN4O3
H -1.535 -2.034 2.456
C 0.583 -0.603 -0.859
N 1.718 1.746 3.598
C -0.587 0.277 1.177
C -0.207 0.215 -3.088
H 2.010 -1.188 -3.976
C 3.351 1.641 2.110
C -1.824 -0.256 3.664
H -2.465 0.284 2.965
H -1.553 -0.213 1.192
C -0.068 0.609 -0.189
C 1.006 -0.273 -2.285
H -1.648 2.024 -0.635
H 3.532 2.595 4.001
H 1.698 0.577 -2.224
H 4.328 1.791 1.686
C 1.744 -1.429 -2.946
N 2.344 1.007 1.550
C 0.021 0.507 2.352
O -0.496 0.243 3.584
C -1.888 -1.755 3.446
H -2.917 -2.099 3.555
H -0.247 2.179 -2.488
H 0.686 1.395 -0.122
N 2.994 2.085 3.325
C 1.360 1.098 2.498
C -1.222 1.114 -1.060
O -2.626 -0.320 -3.626
H -2.587 0.626 -3.419
O -1.148 -2.144 -3.653
H 0.158 0.565 -4.063
H 1.134 -2.329 -2.960
H -1.959 -2.586 -3.917
H 1.445 -0.915 -0.267
B -1.370 -0.814 -3.453
H -0.127 -1.439 -0.874
N -0.867 1.378 -2.455
H -2.016 0.358 -1.058
H 2.665 -1.643 -2.402
H -2.145 -0.010 4.674
H -1.273 -2.264 4.185

Structure: CCO/C(=C/[C@@H]1CN[C@H](B(O)O)[C@H](C)C1)c1nc[nH]n1

41
C13H22N2O3S
C -1.804 -1.689 0.048
C 1.553 -1.578 0.835
H -3.956 -1.612 0.170
H 3.891 -4.052 1.411
H -3.190 -2.516 1.479
H -0.970 -1.776 0.737
H 3.251 0.736 0.458
H 2.389 -3.169 -0.381
H -2.941 0.259 1.199
H 1.980 1.114 -1.501
H -0.459 0.089 1.889
C 2.181 -2.898 0.644
C 1.605 1.430 -0.531
H -2.742 1.753 -1.957
C -1.686 -0.488 -0.843
O 1.307 1.005 2.254
C -0.700 0.423 -0.877
S 1.441 -4.228 1.655
H -2.431 3.146 -4.005
H 3.045 2.006 2.411
C -1.597 2.966 -3.330
H -1.813 -2.598 -0.561
H -2.516 -0.361 -1.527
N 1.196 -0.903 -0.180
H -1.915 0.833 -3.223
C 0.563 0.406 -0.022
C 0.183 0.828 1.412
N 2.708 1.589 0.404
H -0.684 2.893 -3.917
C -1.828 1.693 -2.554
H -1.508 3.814 -2.654
O -3.130 -0.521 1.728
H 1.126 2.400 -0.649
C 3.060 -3.431 1.712
H 3.232 -2.804 2.576
C -3.097 -1.634 0.849
H 1.398 -1.267 1.870
H -0.380 1.768 1.338
O -0.713 1.513 -1.696
C 2.223 1.945 1.703
H 1.727 2.918 1.625

Structure: CCO/C(=C/CCO)[C@@]1(/N=C/[C@H]2CS2)CNCOC1

41
C13H22N2O3S
H -0.989 1.098 2.354
C 0.873 -0.756 -2.447
C -0.605 -2.273 -0.259
H 0.736 1.506 2.289
C -2.451 -0.857 -1.053
H -0.812 -3.012 -1.038
C 3.201 0.098 -1.929
H 1.765 -0.607 -0.424
C -0.481 0.283 -0.005
C -2.813 -2.382 0.651
H -0.340 2.963 1.203
H -3.379 -2.508 1.569
C -0.135 2.837 0.141
H 1.746 3.898 0.271
H -0.618 3.667 -0.374
H -2.773 0.107 -1.438
S 3.429 -1.690 -1.887
C 1.993 -0.641 -1.479
H -1.124 -2.003 1.673
H 3.178 0.538 -2.918
H -3.143 -3.115 -0.094
H 1.197 -0.766 -3.488
H -2.716 -1.633 -1.781
C 0.020 0.683 2.320
C -0.677 1.545 -0.414
C -0.923 -0.893 -0.874
N -1.418 -2.591 0.905
C 0.299 -0.205 3.508
H 3.743 0.663 -1.186
O -3.119 -1.078 0.170
O 0.144 -0.120 1.145
H -0.450 -0.991 3.597
H 1.276 2.110 -1.833
H 1.279 -0.668 3.414
H 1.886 2.142 0.444
C 1.368 2.945 -0.094
H 0.282 0.386 4.422
H 0.446 -2.358 0.005
O 1.693 2.899 -1.474
H -1.210 1.623 -1.353
N -0.379 -0.842 -2.237

Structure: CCO/C(=C\CCO)[C@@]1(/N=C\[C@@H]2CS2)CNCOC1